Conformers of CCO[C@H]1CC[C@@H]2CCC[C@H]2N1, computed (isolated molecules, atoms numbered as in the SMILES, hydrogens last, machine-learned potential, ±0.1 kcal/mol)

conformer: shape | energy above the lowest (kcal/mol)
- 1: C1-C2-O3-C4 178°; C2-O3-C4-C5 166°; O3 on C4 equatorial; C8 on C7 equatorial; C10 on C11 equatorial | 0.00
- 2: C1-C2-O3-C4 -86°; C2-O3-C4-C5 164°; O3 on C4 equatorial; C8 on C7 equatorial; C10 on C11 equatorial | 0.88
- 3: C1-C2-O3-C4 -164°; C2-O3-C4-C5 -57°; O3 on C4 equatorial; C8 on C7 equatorial; C10 on C11 equatorial | 1.02
- 4: C1-C2-O3-C4 -169°; C2-O3-C4-C5 171°; O3 on C4 equatorial; C8 on C7 equatorial; C10 on C11 equatorial | 1.26
- 5: C1-C2-O3-C4 177°; C2-O3-C4-C5 82°; O3 on C4 equatorial; C8 on C7 equatorial; C10 on C11 equatorial | 1.62